Relaxed molecules, calculated positions (Å). Atoms in the order of the SMILES, hydrogens last

C1: at (-2.732, 1.647, 0.382)
O2: at (-1.722, 0.679, 0.066)
C3: at (-0.576, 0.850, 0.727)
O4: at (-0.382, 1.717, 1.536)
C5: at (0.521, -0.138, 0.281)
C6: at (1.394, 0.558, -0.763)
C7: at (0.630, 1.098, -1.963)
O8: at (-0.042, 0.097, -2.705)
O9: at (-0.146, -1.278, -0.206)
C10: at (0.714, -2.314, -0.671)
O11: at (1.370, -0.443, 1.342)
C12: at (0.731, -1.049, 2.459)
H13: at (-3.594, 1.370, -0.213)
H14: at (-2.387, 2.645, 0.125)
H15: at (-2.964, 1.612, 1.443)
H16: at (2.160, -0.147, -1.085)
H17: at (1.895, 1.382, -0.253)
H18: at (1.335, 1.562, -2.649)
H19: at (-0.071, 1.877, -1.645)
H20: at (-0.640, -0.348, -2.097)
H21: at (0.100, -3.208, -0.729)
H22: at (1.537, -2.481, 0.023)
H23: at (1.105, -2.081, -1.661)
H24: at (1.525, -1.321, 3.146)
H25: at (0.180, -1.940, 2.162)
H26: at (0.058, -0.345, 2.948)

Bonds of each atom but hydrogen, with their lengths:
C1: O2 1.434, H13 1.083, H14 1.087, H15 1.087
O2: C1 1.434, C3 1.334
C3: O2 1.334, O4 1.202, C5 1.542
O4: C3 1.202
C5: C3 1.542, C6 1.529, O9 1.408, O11 1.393
C6: C5 1.529, C7 1.522, H16 1.090, H17 1.091
C7: C6 1.522, O8 1.416, H18 1.088, H19 1.095
O8: C7 1.416, H20 0.962
O9: C5 1.408, C10 1.424
C10: O9 1.424, H21 1.086, H22 1.089, H23 1.090
O11: C5 1.393, C12 1.422
C12: O11 1.422, H24 1.085, H25 1.089, H26 1.090

Double bond: C3=O4

SMILES: COC(=O)C(CCO)(OC)OC

---

C1: at (-3.062, 1.988, -0.502)
O2: at (-1.767, 1.465, -0.675)
C3: at (-1.746, 0.046, -0.725)
C4: at (-1.856, -0.572, 0.667)
C5: at (-0.466, -0.354, 1.290)
C6: at (0.509, -0.157, 0.099)
P7: at (1.936, -1.316, 0.172)
C8: at (2.931, -0.666, -1.229)
C9: at (2.867, -0.550, 1.560)
C10: at (-0.351, -0.364, -1.160)
H11: at (-2.974, 3.071, -0.497)
H12: at (-3.719, 1.686, -1.324)
H13: at (-3.514, 1.667, 0.440)
H14: at (-2.527, -0.303, -1.409)
H15: at (-2.063, -1.638, 0.556)
H16: at (-2.661, -0.143, 1.260)
H17: at (-0.459, 0.527, 1.927)
H18: at (-0.184, -1.207, 1.912)
H19: at (0.886, 0.868, 0.104)
H20: at (3.911, -1.142, -1.232)
H21: at (2.440, -0.906, -2.172)
H22: at (3.062, 0.416, -1.162)
H23: at (3.017, 0.518, 1.400)
H24: at (2.324, -0.697, 2.493)
H25: at (3.838, -1.035, 1.658)
H26: at (-0.367, -1.420, -1.442)
H27: at (-0.005, 0.217, -2.013)

Bonds of each atom but hydrogen, with their lengths:
C1: O2 1.407, H11 1.087, H12 1.095, H13 1.093
O2: C1 1.407, C3 1.420
C3: O2 1.420, C4 1.527, C10 1.518, H14 1.095
C4: C3 1.527, C5 1.539, H15 1.092, H16 1.088
C5: C4 1.539, C6 1.552, H17 1.087, H18 1.093
C6: C5 1.552, P7 1.840, C10 1.539, H19 1.092
P7: C6 1.840, C8 1.837, C9 1.838
C8: P7 1.837, H20 1.089, H21 1.090, H22 1.092
C9: P7 1.838, H23 1.090, H24 1.089, H25 1.090
C10: C3 1.518, C6 1.539, H26 1.093, H27 1.089

SMILES: CO[C@@H]1CC[C@@H](P(C)C)C1

---

C1: at (2.499, -1.472, 0.068)
Si2: at (0.808, -0.913, -0.505)
C3: at (-0.445, -2.268, -0.201)
C4: at (0.887, -0.545, -2.338)
C5: at (0.342, 0.620, 0.498)
C6: at (0.088, 0.282, 1.991)
C7: at (-1.443, 0.172, 2.127)
C8: at (-1.933, 1.016, 0.982)
C9: at (-0.963, 1.263, 0.093)
C10: at (-1.119, 2.085, -1.145)
O11: at (-0.193, 3.169, -1.190)
H12: at (3.250, -0.703, -0.119)
H13: at (2.510, -1.695, 1.135)
H14: at (2.810, -2.374, -0.462)
H15: at (-0.245, -3.126, -0.845)
H16: at (-1.456, -1.918, -0.416)
H17: at (-0.420, -2.616, 0.833)
H18: at (1.410, -1.350, -2.857)
H19: at (-0.107, -0.464, -2.780)
H20: at (1.421, 0.385, -2.537)
H21: at (1.170, 1.328, 0.387)
H22: at (0.601, -0.620, 2.329)
H23: at (0.442, 1.107, 2.610)
H24: at (-1.784, -0.862, 2.016)
H25: at (-1.799, 0.521, 3.095)
H26: at (-2.956, 1.351, 0.877)
H27: at (-2.147, 2.448, -1.216)
H28: at (-0.906, 1.499, -2.037)
H29: at (-0.323, 3.686, -0.392)

Bonds of each atom but hydrogen, with their lengths:
C1: Si2 1.871, H12 1.091, H13 1.090, H14 1.091
Si2: C1 1.871, C3 1.870, C4 1.871, C5 1.890
C3: Si2 1.870, H15 1.091, H16 1.091, H17 1.091
C4: Si2 1.871, H18 1.091, H19 1.091, H20 1.091
C5: Si2 1.890, C6 1.552, C9 1.510, H21 1.095
C6: C5 1.552, C7 1.541, H22 1.091, H23 1.090
C7: C6 1.541, C8 1.504, H24 1.094, H25 1.089
C8: C7 1.504, C9 1.339, H26 1.082
C9: C5 1.510, C8 1.339, C10 1.494
C10: C9 1.494, O11 1.426, H27 1.093, H28 1.088
O11: C10 1.426, H29 0.960

Double bond: C8=C9

SMILES: C[Si](C)(C)[C@@H]1CCC=C1CO

---

C1: at (2.219, 1.571, -0.910)
C2: at (2.467, 0.737, -1.918)
C3: at (1.855, -0.611, -2.049)
Br4: at (3.285, -1.952, -2.243)
O5: at (1.094, -0.914, -0.916)
C6: at (0.027, -1.738, -1.103)
O7: at (-0.296, -2.180, -2.168)
C8: at (-0.666, -1.987, 0.213)
C9: at (-1.100, -0.698, 0.864)
C10: at (-2.225, -0.022, 0.393)
C11: at (-2.618, 1.188, 0.951)
C12: at (-1.866, 1.709, 1.989)
F13: at (-2.240, 2.877, 2.535)
C14: at (-0.747, 1.067, 2.484)
C15: at (-0.369, -0.142, 1.910)
H16: at (1.551, 1.300, -0.105)
H17: at (2.682, 2.545, -0.884)
H18: at (3.135, 1.010, -2.722)
H19: at (1.265, -0.738, -2.950)
H20: at (0.034, -2.516, 0.860)
H21: at (-1.513, -2.637, 0.010)
H22: at (-2.801, -0.444, -0.421)
H23: at (-3.487, 1.722, 0.597)
H24: at (-0.193, 1.508, 3.299)
H25: at (0.509, -0.655, 2.280)

Bonds of each atom but hydrogen, with their lengths:
C1: C2 1.332, H16 1.081, H17 1.079
C2: C1 1.332, C3 1.486, H18 1.080
C3: C2 1.486, Br4 1.970, O5 1.398, H19 1.084
Br4: C3 1.970
O5: C3 1.398, C6 1.361
C6: O5 1.361, O7 1.197, C8 1.508
O7: C6 1.197
C8: C6 1.508, C9 1.508, H20 1.090, H21 1.087
C9: C8 1.508, C10 1.394, C15 1.392
C10: C9 1.394, C11 1.389, H22 1.083
C11: C10 1.389, C12 1.384, H23 1.080
C12: C11 1.384, F13 1.342, C14 1.382
F13: C12 1.342
C14: C12 1.382, C15 1.391, H24 1.080
C15: C9 1.392, C14 1.391, H25 1.082

Double bonds: C1=C2, C6=O7
Aromatic bonds: C9:C10, C9:C15, C10:C11, C11:C12, C12:C14, C14:C15

SMILES: C=C[C@@H](Br)OC(=O)Cc1ccc(F)cc1